## Bond strengths, calculated (isolated molecules, 298.15 K, some bonds left out, from a machine-learned potential, ±0.02 eV)

### O=[N+]([O-])c1[nH]nnc1Br

bond: radicals formed; bond dissociation enthalpy (eV)
- C-Br: O=[N+]([O-])c1[c]nn[nH]1 + bromine atom ([Br]); 3.692
- N-H: O=[N+]([O-])C1=C(Br)N=N[N]1 + hydrogen atom ([H]); 4.681

### FC(F)(F)CB[SiH3]

- Si-H: FC(F)(F)CB[SiH2] + hydrogen atom ([H]); 3.462
- B-Si: [BH]CC(F)(F)F + [SiH3]; 3.745
- C-C: F[C](F)F + [CH2]B[SiH3]; 4.008
- C-H: FC(F)(F)[CH]B[SiH3] + hydrogen atom ([H]); 4.168
- B-H: FC(F)(F)C[B][SiH3] + hydrogen atom ([H]); 4.376
- C-F: fluorine atom ([F]) + F[C](F)CB[SiH3]; 5.528

### Cc1cnnc(S)n1

- C-S: Cc1cnn[c]n1 + sulfanyl radical ([SH]); 3.808
- S-H: Cc1cnnc([S])n1 + hydrogen atom ([H]); 3.921
- C-H: [CH2]c1cnnc(S)n1 + hydrogen atom ([H]); 3.976
- C-C: methyl radical ([CH3]) + Sc1n[c]cnn1; 4.328
- C-H: Cc1[c]nnc(S)n1 + hydrogen atom ([H]); 4.722

### N#CCC1CCC1[N+](=O)[O-]

- C-N: N#CCC1[CH]CC1 + O=[N+][O-]; 2.800
- C-C: [CH2]C#N + O=[N+]([O-])C1[CH]CC1; 3.711
- C-H: N#C[CH]C1CCC1[N+](=O)[O-] + hydrogen atom ([H]); 4.058
- C-H: N#CCC1CC[C]1[N+](=O)[O-] + hydrogen atom ([H]); 4.221
- C-H: N#CC[C]1CCC1[N+](=O)[O-] + hydrogen atom ([H]); 4.378
- C-H: N#CCC1C[CH]C1[N+](=O)[O-] + hydrogen atom ([H]); 4.420
- C-H: N#CCC1[CH]CC1[N+](=O)[O-] + hydrogen atom ([H]); 4.423
- C-C: [C]#N + [CH2]C1CCC1[N+](=O)[O-]; 5.222

### NCCC(=O)NCCl

- C-Cl: [CH2]NC(=O)CCN + chlorine atom ([Cl]); 3.390
- C-C: [CH2]N + [CH2]C(=O)NCCl; 3.625
- C-N: amino radical ([NH2]) + [CH2]CC(=O)NCCl; 3.848
- C-C: [CH2]CN + O=[C]NCCl; 4.009
- C-H: N[CH]CC(=O)NCCl + hydrogen atom ([H]); 4.012
- C-H: NCCC(=O)N[CH]Cl + hydrogen atom ([H]); 4.096
- C-H: NC[CH]C(=O)NCCl + hydrogen atom ([H]); 4.149
- C-N: [NH]C(=O)CCN + [CH2]Cl; 4.183
- C-N: NCC[C]=O + [NH]CCl; 4.258
- N-H: [NH]CCC(=O)NCCl + hydrogen atom ([H]); 4.379
- N-H: NCCC(=O)[N]CCl + hydrogen atom ([H]); 4.818

### CCOC(=O)C(O)OC(C)=O

- C-O: CCOC(=O)[CH]O + CC([O])=O; 3.333
- C-C: CCO[C]=O + CC(=O)O[CH]O; 3.825
- C-H: CCOC(=O)[C](O)OC(C)=O + hydrogen atom ([H]); 3.893
- C-O: ethyl radical ([CH2]C) + CC(=O)OC(O)C([O])=O; 3.988
- C-O: CCOC(=O)[CH]OC(C)=O + hydroxyl radical ([OH]); 4.048
- C-C: CCOC(=O)C(O)O[C]=O + methyl radical ([CH3]); 4.107
- C-O: CCOC(=O)C([O])O + acetyl radical (C[C]=O); 4.280
- C-H: C[CH]OC(=O)C(O)OC(C)=O + hydrogen atom ([H]); 4.283
- C-H: [CH2]C(=O)OC(O)C(=O)OCC + hydrogen atom ([H]); 4.286
- C-O: CC[O] + CC(=O)OC(O)[C]=O; 4.402
- C-H: [CH2]COC(=O)C(O)OC(C)=O + hydrogen atom ([H]); 4.473
- O-H: CCOC(=O)C([O])OC(C)=O + hydrogen atom ([H]); 4.698